A distorted molecule, computed forces (kJ/mol/nm, ±9) and positions (nm). Atoms in the order of the SMILES, hydrogens last

# CN(C)C/C=C\CC(=O)OO

Energy above the relaxed shape: 22.6 kJ/mol

24
forces, positions
C -38 -130 624 0.0605 -0.0332 -0.1898
N -273 -609 -856 0.0355 -0.0663 -0.0492
C 995 206 645 0.0015 -0.2089 -0.0382
C -213 -1499 754 0.1484 -0.0308 0.0343
C -332 495 -379 0.1613 0.1139 0.0563
C -661 -192 603 0.0647 0.2056 0.0520
C 1242 209 -2374 -0.0845 0.1811 0.0340
C -153 -682 -602 -0.1413 0.0627 0.0998
O -201 -49 308 -0.1040 0.0116 0.2021
O 567 160 748 -0.2506 0.0179 0.0307
O -105 -427 488 -0.3069 -0.0929 0.1016
H -125 61 47 -0.0268 -0.0549 -0.2505
H 257 -239 -125 0.1450 -0.0890 -0.2297
H 2 481 -230 0.0853 0.0713 -0.1946
H -600 370 159 0.0879 -0.2743 -0.0686
H -183 24 -212 -0.0849 -0.2322 -0.0983
H 56 -77 -332 -0.0223 -0.2292 0.0673
H -371 190 10 0.2446 -0.0740 -0.0022
H 296 343 -479 0.1280 -0.0803 0.1324
H 717 293 177 0.2601 0.1490 0.0728
H -7 84 -63 0.0925 0.3083 0.0706
H -551 1041 588 -0.1395 0.2650 0.0668
H -89 -318 1238 -0.1032 0.1798 -0.0782
H -230 263 -733 -0.2500 -0.0976 0.1833

Bond to hydrogen, length, relaxed length, force on H away from its neighbour:
C1–H12 0.1085 0.1088 62
C1–H13 0.1088 0.1101 368
C1–H14 0.1075 0.1088 478
C3–H15 0.1125 0.1101 -719
C3–H16 0.1078 0.1088 260
C3–H17 0.1100 0.1089 -316
C4–H18 0.1116 0.1102 -397
C4–H19 0.1118 0.1092 -626
C5–H20 0.1061 0.1084 792
C6–H21 0.1080 0.1082 67
C7–H22 0.1055 0.1092 1297
C7–H23 0.1138 0.1090 -1203
O11–H24 0.0997 0.0981 -745